Conformers of O=[N+]([O-])[C@H](O)Cc1ccco1, computed (gas phase, atoms numbered as in the SMILES, hydrogens last, ±0.004 eV):

| conformer | shape | ΔE (eV) |
| --- | --- | --- |
| 1 | O1-N2-C4-O5 -159°; N2-C4-O5-H13 -72°; N2-C4-C6-C7 58°; C4-C6-C7-C8 -113° | 0.000 |
| 2 | O1-N2-C4-O5 -158°; N2-C4-O5-H13 -63°; N2-C4-C6-C7 65°; C4-C6-C7-C8 86° | 0.020 |
| 3 | O1-N2-C4-O5 -142°; N2-C4-O5-H13 -50°; N2-C4-C6-C7 -60°; C4-C6-C7-C8 110° | 0.056 |
| 4 | O1-N2-C4-O5 33°; N2-C4-O5-H13 -50°; N2-C4-C6-C7 -176°; C4-C6-C7-C8 -114° | 0.069 |
| 5 | O1-N2-C4-O5 -140°; N2-C4-O5-H13 -51°; N2-C4-C6-C7 -60°; C4-C6-C7-C8 -94° | 0.087 |